Conformers, computed (isolated molecules, atoms numbered as in the SMILES, hydrogens last, from a machine-learned potential, ±0.1 kcal/mol)

C#C[C@@H]1[C@@H]2CNCS[C@@H]2[C@H](C(=O)OC)[C@@H]2CCOC[C@]12Br:

conformer: shape | ΔE (kcal/mol)
1: C9-C10-C11-O12 -140°; C10-C11-O13-C14 180° | 0.00
2: C9-C10-C11-O12 26°; C10-C11-O13-C14 -176° | 1.30
3: C9-C10-C11-O12 -138°; C10-C11-O13-C14 -180° | 3.93

C#C[C@@H]1[C@@H]2CNCS[C@@H]2[C@H](C(=O)OC)[C@H]2CCOC[C@]12Br:

1: C9-C10-C11-O12 79°; C10-C11-O13-C14 173° | 0.00
2: C9-C10-C11-O12 -110°; C10-C11-O13-C14 -175° | 4.32
3: C9-C10-C11-O12 77°; C10-C11-O13-C14 172° | 5.28

C#C[C@@H]1[C@H]2CNCS[C@@H]2[C@@H](C(=O)OC)[C@@H]2CCOC[C@]12Br:

1: C9-C10-C11-O12 63°; C10-C11-O13-C14 178°; C2 on C3 equatorial; C5 on C4 equatorial; S8 on C9 equatorial; C11 on C10 equatorial; C16 on C15 equatorial; C19 on C20 axial; Br21 on C20 equatorial; C3 on C4 equatorial; C10 on C9 equatorial; C10 on C15 axial; Br21 on C20 axial; C3 on C20 equatorial | 0.00
2: C9-C10-C11-O12 -123°; C10-C11-O13-C14 -179°; C2 on C3 equatorial; C5 on C4 equatorial; S8 on C9 equatorial; C11 on C10 equatorial; C16 on C15 equatorial; C19 on C20 axial; Br21 on C20 equatorial; C3 on C4 equatorial; C10 on C9 equatorial; C10 on C15 axial; Br21 on C20 axial; C3 on C20 equatorial | 0.59
3: C9-C10-C11-O12 63°; C10-C11-O13-C14 177°; C2 on C3 equatorial; C5 on C4 equatorial; S8 on C9 equatorial; C11 on C10 equatorial; C16 on C15 equatorial; C19 on C20 axial; Br21 on C20 equatorial; C3 on C4 equatorial; C10 on C9 equatorial; C10 on C15 axial; Br21 on C20 axial; C3 on C20 equatorial | 2.69
4: C9-C10-C11-O12 8°; C10-C11-O13-C14 -180° | 7.63

C#C[C@@H]1C[C@@](Br)(C=C)N(C(=O)O)S1:

1: C4-C5-C7-C8 104°; C5-N9-C10-O11 4°; N9-C10-O12-H21 179° | 0.00
2: C4-C5-C7-C8 104°; C5-N9-C10-O11 -175°; N9-C10-O12-H21 -177° | 0.22
3: C4-C5-C7-C8 -4°; C5-N9-C10-O11 10°; N9-C10-O12-H21 -180° | 0.94
4: C4-C5-C7-C8 -1°; C5-N9-C10-O11 -172°; N9-C10-O12-H21 -177° | 1.52
5: C4-C5-C7-C8 105°; C5-N9-C10-O11 7°; N9-C10-O12-H21 180° | 1.75

C#C[C@@H]1C[C@@H](C#Cc2cnno2)[C@@H](Cl)[C@@H]1C#CCl:

conformer: shape; ΔE (kcal/mol)
1: differs in other angles; 0.00
2: differs in other angles; 0.15
3: differs in other angles; 1.48
4: differs in other angles; 1.66

C#C[C@@H]1C[C@@H](C#Cc2cnno2)[C@@H](Cl)[C@H]1C#CCl:

1: differs in other angles; 0.00
2: differs in other angles; 0.31
3: differs in other angles; 1.86